**Reaction enthalpies from bond strengths (computed, isolated molecules, 298.15 K, bond dissociation enthalpies in kJ/mol, machine-learned potential, ±1.9 kJ/mol)**

CN(C)C=CCOO + [H][H] (hydrogen) -> OO (hydrogen peroxide) + CC=CN(C)C
Broken: O-C in CN(C)C=CCOO 232, H-H in [H][H] (hydrogen) 435
Formed: O-H in OO (hydrogen peroxide) 364, C-H in CC=CN(C)C 355
ΔH = 667 - 719 = -52 kJ/mol